Relaxed molecules, computed positions (Å). Atoms in the order of the SMILES, hydrogens last

atom x y z
C1 0.512 -2.078 1.787
C2 0.968 -1.684 0.407
O3 0.579 -0.310 0.214
C4 0.783 0.232 -0.969
S5 1.489 -0.457 -2.264
C6 0.335 1.678 -1.004
O7 -0.616 2.013 0.006
C8 -1.894 1.797 -0.332
F9 -2.647 2.020 0.727
F10 -2.111 0.547 -0.756
F11 -2.302 2.606 -1.317
H12 -0.568 -1.993 1.875
H13 0.973 -1.446 2.543
H14 0.795 -3.111 1.979
H15 0.499 -2.281 -0.374
H16 2.047 -1.753 0.283
H17 -0.043 1.911 -1.997
H18 1.200 2.306 -0.804

SMILES: CCOC(=S)COC(F)(F)F

atom x y z
C1 3.531 1.626 0.534
Si2 2.463 1.134 1.984
C3 1.726 2.614 2.833
C4 3.415 0.062 3.177
C5 0.979 0.079 1.359
O6 -0.036 0.045 2.058
C7 1.061 -0.680 0.091
C8 0.002 -1.025 -0.660
C9 -1.441 -0.718 -0.315
O10 -1.894 -1.557 0.728
C11 -2.331 -0.890 -1.519
C12 -3.318 -1.869 -1.563
C13 -4.114 -2.021 -2.694
C14 -3.905 -1.181 -3.771
F15 -4.670 -1.323 -4.868
C16 -2.935 -0.194 -3.760
C17 -2.150 -0.057 -2.623
H18 4.335 2.288 0.859
H19 3.990 0.759 0.058
H20 2.949 2.155 -0.222
H21 1.009 2.294 3.588
H22 2.499 3.211 3.320
H23 1.202 3.255 2.123
H24 2.782 -0.238 4.012
H25 4.272 0.605 3.579
H26 3.788 -0.841 2.693
H27 2.057 -0.919 -0.264
H28 0.177 -1.564 -1.585
H29 -1.496 0.328 0.009
H30 -1.403 -1.255 1.504
H31 -3.462 -2.507 -0.704
H32 -4.885 -2.774 -2.747
H33 -2.808 0.446 -4.621
H34 -1.389 0.714 -2.596

SMILES: C[Si](C)(C)C(=O)/C=C\[C@H](O)c1ccc(F)cc1

atom x y z
C1 -0.488 0.258 2.542
C2 -1.370 0.242 1.299
C3 -2.651 1.028 1.550
C4 -0.651 0.814 0.079
C5 0.671 0.146 -0.313
C6 1.251 0.866 -1.538
C7 1.660 2.267 -1.191
O8 1.289 3.262 -1.764
C9 0.547 -1.374 -0.518
C10 1.907 -2.034 -0.717
C11 -0.400 -1.753 -1.651
H12 -0.155 1.276 2.756
H13 -1.039 -0.101 3.411
H14 0.396 -0.368 2.428
H15 -1.650 -0.794 1.088
H16 -2.421 2.070 1.777
H17 -3.303 1.013 0.675
H18 -3.207 0.617 2.393
H19 -0.462 1.877 0.269
H20 -1.330 0.787 -0.779
H21 1.382 0.289 0.509
H22 2.153 0.352 -1.881
H23 0.538 0.904 -2.362
H24 2.351 2.348 -0.328
H25 0.133 -1.777 0.411
H26 2.608 -1.742 0.065
H27 2.345 -1.770 -1.681
H28 1.810 -3.119 -0.695
H29 -1.398 -1.343 -1.507
H30 -0.024 -1.400 -2.612
H31 -0.493 -2.837 -1.716

SMILES: CC(C)C[C@H](CC=O)C(C)C

atom x y z
C1 -0.080 -1.404 1.619
N2 0.700 -0.191 1.808
C3 1.557 -0.318 2.974
C4 1.504 0.101 0.636
N5 0.680 0.520 -0.471
C6 0.473 -0.256 -1.558
O7 1.008 -1.329 -1.758
C8 -0.463 0.330 -2.620
C9 -1.663 1.046 -2.081
O10 -1.668 1.957 -1.286
O11 -2.791 0.548 -2.603
O12 -3.937 1.249 -2.098
H13 -0.721 -1.304 0.745
H14 0.558 -2.288 1.480
H15 -0.713 -1.562 2.491
H16 2.120 0.601 3.120
H17 0.941 -0.487 3.854
H18 2.267 -1.154 2.886
H19 2.085 -0.763 0.291
H20 2.190 0.906 0.895
H21 0.106 1.340 -0.354
H22 0.108 1.056 -3.200
H23 -0.762 -0.483 -3.274
H24 -3.502 1.886 -1.494

SMILES: CN(C)CNC(=O)CC(=O)OO

atom x y z
C1 0.056 3.465 2.825
O2 0.609 2.294 3.408
C3 0.381 1.150 2.758
C4 -0.313 0.983 1.622
C5 -0.440 -0.374 1.080
O6 0.041 -1.379 1.550
O7 -1.179 -0.359 -0.046
C8 -1.376 -1.636 -0.672
C9 -0.163 -2.033 -1.480
C10 0.052 -1.159 -2.701
C11 1.425 -1.208 -3.316
O12 -0.836 -0.479 -3.162
H13 0.332 4.285 3.478
H14 -1.029 3.385 2.764
H15 0.468 3.624 1.828
H16 0.833 0.302 3.254
H17 -0.788 1.785 1.083
H18 -1.586 -2.379 0.093
H19 -2.237 -1.496 -1.317
H20 -0.288 -3.059 -1.841
H21 0.729 -2.038 -0.853
H22 1.436 -0.659 -4.251
H23 2.144 -0.770 -2.622
H24 1.730 -2.242 -3.480

SMILES: CO/C=C/C(=O)OCCC(C)=O

atom x y z
C1 -2.062 -4.017 0.263
C2 -1.538 -3.224 -0.482
C3 -0.895 -2.299 -1.306
C4 -0.825 -1.558 -2.369
C5 0.307 -1.383 -1.398
C6 0.402 -0.176 -0.532
C7 -0.737 0.519 -0.119
C8 -0.631 1.641 0.688
C9 0.631 2.062 1.078
N10 0.752 3.250 1.929
O11 -0.279 3.807 2.274
O12 1.877 3.613 2.241
C13 1.782 1.396 0.691
C14 1.656 0.274 -0.116
H15 -2.527 -4.717 0.913
H16 -1.255 -1.216 -3.292
H17 1.269 -1.831 -1.636
H18 -1.715 0.177 -0.430
H19 -1.500 2.188 1.015
H20 2.744 1.756 1.017
H21 2.543 -0.261 -0.428

SMILES: C#CC1=C[C@H]1c1ccc([N+](=O)[O-])cc1